A relaxed molecule, calculated positions (Å). Atoms in the order of the SMILES, hydrogens last

CC(=O)NCC#COC(C)=O:

Double bonds: C2=O3, C9=O11
Triple bond: C6#C7

Angles: C1–C2–O3 123°, C1–C2–N4 116°, O3–C2–N4 121°, C2–N4–C5 120°, N4–C5–C6 109°, C5–C6–C7 177°, C6–C7–O8 177°, C7–O8–C9 116°, O8–C9–C10 109°, O8–C9–O11 122°, C10–C9–O11 128°

20
CC(=O)NCC#COC(C)=O
C -0.409 2.557 3.016
C -0.762 1.098 2.888
O -1.304 0.473 3.784
N -0.448 0.510 1.707
C -0.745 -0.896 1.498
C -0.381 -1.271 0.134
C -0.060 -1.512 -0.997
O 0.266 -1.836 -2.232
C 0.871 -0.827 -2.979
C 1.168 -1.338 -4.349
O 1.086 0.255 -2.531
H 0.086 2.957 2.133
H -1.322 3.118 3.203
H 0.240 2.680 3.881
H 0.011 1.021 0.976
H -1.805 -1.071 1.676
H -0.199 -1.502 2.222
H 1.644 -0.554 -4.926
H 0.244 -1.654 -4.827
H 1.819 -2.206 -4.280